Calculated positions (Å), displacements from the relaxed shape (Å), forces (eV/Å, ±0.009) and work on the way back, half of force times distance (eV), a distorted molecule. Atoms in the order of the SMILES, hydrogens last

## N#Cc1ccc(C2CCCCC2)cc1

29
positions, displacements, forces, work
N 5.251 -2.410 2.604 0.000 0.000 0.000 -0.024 -0.041 -0.001 0.000
C 4.262 -2.038 2.128 0.000 0.000 0.000 0.227 0.157 0.065 0.000
C 3.040 -1.576 1.537 0.000 0.000 0.000 1.515 -0.105 0.661 0.000
C 2.874 -0.220 1.247 0.000 0.000 0.000 0.153 0.058 0.046 0.000
C 1.690 0.221 0.675 0.000 0.000 0.000 0.170 1.621 -0.188 0.000
C 0.653 -0.671 0.384 0.000 0.000 0.000 0.397 6.946 -0.968 0.000
C -0.631 -0.188 -0.236 0.000 0.000 0.000 -0.125 -0.487 0.033 0.000
C -1.368 0.801 0.672 0.000 0.000 0.000 0.087 -0.016 0.054 0.000
C -2.681 1.257 0.044 0.000 0.000 0.000 0.005 -0.030 -0.015 0.000
C -2.448 1.867 -1.334 0.000 0.000 0.000 -0.021 0.020 0.008 0.000
C -1.712 0.892 -2.245 0.000 0.000 0.000 0.007 -0.016 0.031 0.000
C -0.400 0.433 -1.618 0.000 0.000 0.000 0.088 -0.031 0.007 0.000
C 1.074 -1.809 0.749 0.237 0.212 0.066 -11.209 -9.477 -3.181 2.438
C 2.016 -2.479 1.254 0.000 0.000 0.000 6.539 -1.008 2.923 0.000
H 3.671 0.475 1.467 0.000 0.000 0.000 -0.025 -0.022 -0.002 0.000
H 1.574 1.273 0.455 0.000 0.000 0.000 0.150 0.151 0.037 0.000
H -1.280 -1.061 -0.370 0.000 0.000 0.000 0.056 -0.074 0.037 0.000
H -1.544 0.344 1.648 0.000 0.000 0.000 -0.010 -0.002 -0.006 0.000
H -0.728 1.673 0.841 0.000 0.000 0.000 0.004 0.016 0.009 0.000
H -3.178 1.973 0.700 0.000 0.000 0.000 0.009 -0.006 -0.003 0.000
H -3.350 0.396 -0.052 0.000 0.000 0.000 0.004 0.007 0.001 0.000
H -3.398 2.162 -1.783 0.000 0.000 0.000 0.016 -0.004 0.006 0.000
H -1.852 2.778 -1.225 0.000 0.000 0.000 0.000 -0.004 -0.009 0.000
H -1.520 1.348 -3.217 0.000 0.000 0.000 0.010 -0.002 0.003 0.000
H -2.347 0.019 -2.425 0.000 0.000 0.000 -0.002 -0.007 0.001 0.000
H 0.271 1.291 -1.515 0.000 0.000 0.000 0.004 0.016 -0.003 0.000
H 0.104 -0.288 -2.264 0.000 0.000 0.000 -0.005 0.002 -0.001 0.000
H 0.045 -2.724 0.463 0.000 0.000 0.000 2.489 2.245 0.689 0.000
H 2.149 -3.527 1.481 0.000 0.000 0.000 -0.514 0.093 -0.232 0.000

Sum of the work: 2.438 eV. Energy above the relaxed shape: 2.853 eV